Relaxed molecules: calculated positions (Å); atoms in no particular order

atom x y z
H1 -2.765 -1.227 1.444
C2 0.405 -0.245 2.041
C3 0.547 0.370 0.731
O4 -1.150 1.073 -2.294
H5 -1.671 -0.337 0.432
C6 0.569 0.835 -0.388
C7 -0.956 -0.905 2.290
H8 1.123 -0.492 -2.737
O9 -1.162 -1.467 3.345
N10 -1.864 -0.814 1.295
C11 1.377 0.558 -2.859
S12 0.199 1.541 -1.922
H13 2.381 0.770 -2.497
H14 1.271 0.863 -3.897
H15 0.543 0.492 2.830
H16 1.157 -1.018 2.190

SMILES: C[S@@](=O)C#CCC(N)=O

atom x y z
H1 -1.582 -1.846 -0.434
N2 -1.034 -1.026 -0.638
H3 1.913 0.366 0.503
C4 0.114 -0.962 0.151
O5 -0.878 1.788 -0.069
O6 1.130 2.214 -0.782
H7 -1.601 -0.193 -0.560
C8 0.840 0.278 0.406
O9 0.101 -0.279 1.442
H10 0.690 -1.877 0.169
N11 0.309 1.537 -0.188

SMILES: N[C@@H]1O[C@@H]1[N+](=O)[O-]

atom x y z
H1 2.868 1.298 1.530
H2 1.971 -0.827 0.434
C3 1.897 0.858 -3.384
C4 -4.240 -1.131 0.640
H5 -3.100 1.285 0.301
H6 1.977 -0.870 -2.100
H7 -0.704 1.826 0.229
C8 -2.366 0.500 0.402
H9 0.406 -0.105 -2.170
F10 -4.959 -0.354 -0.180
F11 -4.722 -0.935 1.876
C12 -0.480 -1.525 0.644
C13 -0.050 -0.210 0.478
H14 2.971 1.047 -3.387
C15 -1.835 -1.834 0.684
H16 1.296 1.841 -0.882
C17 1.426 0.118 0.420
H18 2.001 0.696 3.854
H19 -2.154 -2.858 0.809
C20 -2.776 -0.820 0.559
F21 -4.505 -2.401 0.318
H22 0.253 -2.309 0.756
C23 1.477 0.101 -2.133
H24 1.390 1.822 -3.443
C25 1.849 0.114 2.929
H26 1.218 1.793 1.799
O27 1.720 -1.085 2.978
C28 1.850 0.912 1.653
H29 1.654 0.299 -4.286
C30 1.801 0.870 -0.860
C31 -1.011 0.797 0.363
H32 2.873 1.084 -0.831

SMILES: CCC[C@@H](CC=O)c1ccc(C(F)(F)F)cc1

atom x y z
O1 -1.343 -1.036 2.757
C2 2.587 -0.447 -0.615
S3 2.391 -0.988 1.081
C4 -1.576 0.062 -2.419
C5 -1.480 1.425 -2.380
C6 -1.152 -0.055 2.088
H7 2.208 -1.212 -1.288
C8 -0.058 0.073 1.040
C9 -0.642 0.361 -0.318
S10 -0.805 1.966 -0.905
H11 -1.973 -0.482 -3.263
C12 -1.091 -0.550 -1.232
O13 2.763 0.186 1.892
H14 0.425 -1.746 1.823
H15 -1.769 2.135 -3.135
H16 -2.548 0.908 2.861
H17 -1.052 -1.614 -1.060
H18 0.573 0.911 1.363
N19 0.713 -1.165 1.041
H20 3.653 -0.291 -0.761
O21 -1.876 1.065 2.185
H22 2.053 0.492 -0.752

SMILES: C[S@@](=O)N[C@H](C(=O)O)c1cccs1